Car of single atoms of C and H, C17H8, computed:

Start (Å):
C (-3.79, 0.15, 0.05); C (-2.76, 0.01, 0.03); C (-1.53, 0.06, 0.03); C (-0.40, -0.03, 0.07); C (1.76, 0.03, -0.05); H (2.83, -0.05, -0.13); C (3.74, 0.30, -0.03); C (3.80, 1.37, -0.11); C (2.70, 1.56, -0.02); H (1.75, 1.65, -0.06); H (1.34, 2.67, -0.09); H (0.35, 3.03, 0.01); C (-0.72, 3.04, -0.06); C (-1.63, 2.77, 0.02); C (-2.16, 1.72, 0.07); H (-3.05, 1.56, -0.04); C (-3.69, 1.01, -0.10); H (-1.13, -1.17, 0.02); C (-3.29, -1.07, -0.08); C (-2.87, -2.04, -0.04); H (-1.75, -1.99, -0.06); C (3.38, -1.15, -0.01); H (1.22, -1.15, 0.06); C (1.76, -2.15, -0.02); C (2.82, -2.01, 0.02)

Relaxed: C11H6 and C6H2
Energy released: 2160 kcal/mol, ±2%

---

Spring of single atoms of C and O, C10O15:

Start (Å):
O 2.10 0.07 -0.02
C 1.56 1.13 0.28
C 0.52 1.97 0.54
O -0.82 1.97 0.80
O -1.68 1.11 1.12
C -2.06 -0.17 1.35
O -1.55 -1.44 1.78
O -0.30 -1.94 1.83
C 0.91 -1.82 2.27
O 1.93 -0.89 2.29
C 2.14 0.31 2.86
O 1.38 1.51 3.08
O 0.19 2.03 3.27
O -1.04 1.74 3.50
O -2.02 0.80 3.88
O -1.88 -0.47 4.16
C -1.28 -1.76 4.42
C -0.02 -2.06 4.69
O 1.10 -1.71 5.08
C 1.81 -0.60 5.25
O 1.96 0.69 5.52
C 1.06 1.80 5.75
O 0.01 1.98 6.11
C -1.31 1.55 6.36
O -2.01 0.41 6.63

Relaxed: C4O4, C2O2, 2 CO2 (carbon dioxide), 2 CO (carbon monoxide), O2 and O
Energy released: 975 kcal/mol, ±2%

Relaxed positions (Å):
O (2.96, 0.75, -0.16); C (2.29, 1.72, -0.26); C (1.54, 2.77, -0.31); O (0.86, 3.73, -0.39); O (-0.49, 0.46, 0.51); C (-0.81, 0.07, 1.54); O (-1.16, -0.33, 2.58); O (1.32, -2.10, 1.45); C (2.02, -2.98, 1.37); O (3.66, -0.39, 3.09); C (2.74, 0.28, 2.90); O (1.82, 0.97, 2.71); O (-0.44, 2.89, 2.84); O (-1.58, 3.24, 3.04); O (-2.98, 1.32, 4.41); O (-3.23, -1.51, 5.11); C (-2.12, -1.87, 5.00); C (-1.04, -2.65, 4.99); O (0.23, -2.30, 4.66); C (0.77, -1.10, 4.81); O (-0.10, -0.34, 5.50); C (0.36, 0.96, 5.70); O (-0.24, 1.80, 6.25); C (-3.17, 0.79, 7.50); O (-2.48, 0.03, 7.96)

Heated to 2200 K, 1.5 ps at each temperature: 2 CO2 (carbon dioxide), 8 CO (carbon monoxide), O2 and O